Geometry, computed (gas phase, Å, at the energy minimum)

42
C10H21N4O4PS2
H 1.1543 1.2540 1.1070
C 0.6242 -0.0087 -1.8578
C -1.7572 -3.4085 3.3880
H -2.6860 3.1398 -1.9617
P -2.4873 -2.3780 2.0533
O -1.5851 1.6019 -1.2737
N 1.6570 0.4009 0.8764
N 2.8729 3.3699 -2.2288
H 1.0009 -0.9932 -2.1421
H -3.1548 2.5757 -0.3285
C 0.7166 -0.6365 0.5366
C -1.0264 1.0348 -0.2132
H -1.6710 3.5354 -0.5452
C 1.8481 0.9048 -1.6148
C 2.5531 0.6453 -0.2492
C -0.9562 -2.1356 1.0486
H -1.2023 -4.2596 2.9898
O 1.0248 3.1508 -0.5965
H 3.1052 3.2489 -3.2042
H 1.2939 -1.4813 0.1425
H -2.5517 -4.5127 0.8252
H 3.6107 3.0694 -1.5978
C -2.3283 2.7985 -0.9980
S 1.4564 2.6433 -1.8664
H 2.5705 0.6994 -2.4069
C -0.2272 -0.2007 -0.6052
H -0.4153 -3.0754 0.9165
S -1.4140 -1.5725 -0.7006
O -1.1576 1.4344 0.9210
H -4.1000 -4.1161 1.5932
H -1.0871 -2.7964 3.9888
N -0.0817 -1.1493 1.6295
H 3.0212 2.4678 0.4811
H 4.1451 1.3380 0.7720
C -3.2537 -3.7059 1.0431
H 3.1123 -0.2818 -0.3993
H -2.5560 -3.7757 4.0318
H -0.6358 -0.3786 1.9949
H 0.0421 0.3790 -2.6906
O 0.6378 2.7777 -3.0276
N 3.5176 1.6880 0.0599
H -3.6300 -3.2913 0.1089

Structure: COC(=O)[C@@]12C[C@@H](S(N)(=O)=O)[C@@H](N)N[C@H]1N[C@@H](P(C)C)S2

42
C10H21N4O4PS2
C 0.3040 0.6304 -0.3240
S -1.1723 1.6119 0.1506
H 2.8692 1.5862 3.0929
C -3.8041 -0.6396 2.9494
N 3.2805 0.6814 -2.7288
C 0.1365 -0.7533 0.3868
H -4.7587 2.1967 2.5156
O 3.0921 -0.6770 -0.6037
O 2.1475 2.1903 -0.4545
N -0.7766 -0.6390 1.5014
C 1.1077 -0.7989 -2.2830
H 2.7196 2.9382 1.9341
C -4.0085 1.8984 1.7839
H -3.5329 2.8009 1.4030
H 0.5072 -3.3823 -3.1611
C 0.5436 -2.0822 -1.5967
C 1.4949 1.4121 0.2035
H 1.1065 -1.0818 0.7673
H -3.1640 -1.4672 3.2506
H -4.4888 -0.4208 3.7682
H -4.5032 1.3776 0.9626
C -1.8819 0.2071 1.1242
H 1.3798 -2.6369 -1.1542
H -0.2760 -0.2034 2.2694
H -2.5528 -0.3402 0.4612
N -0.4230 -1.6740 -0.5893
H 3.7498 1.5443 1.5389
P -2.7651 0.8387 2.6208
H -4.3813 -0.9349 2.0721
H 3.2477 1.4615 -2.0799
N -0.1368 -3.0002 -2.4815
H -0.7463 -2.5020 -0.1038
O 1.7146 1.1755 1.4942
H 4.1497 0.5857 -3.2333
C 0.3646 0.4608 -1.8440
O 3.4752 -1.7731 -2.7913
H -0.8830 -2.5250 -2.9736
H 0.7907 1.3478 -2.3077
H -0.6574 0.3571 -2.2015
H 1.0189 -0.9043 -3.3641
S 2.8687 -0.7317 -2.0210
C 2.8440 1.8650 2.0462

Structure: COC(=O)[C@@]12C[C@@H](S(N)(=O)=O)[C@H](N)N[C@@H]1N[C@@H](P(C)C)S2

42
C10H21N4O4PS2
H 0.6652 2.2099 -0.9593
C -1.4614 1.0557 1.5069
O -0.0406 3.5730 2.2225
H -0.1608 1.3743 -4.9293
H 3.0693 -3.6421 2.0102
N -2.3036 4.2068 1.2316
N 0.6408 -1.0998 1.1963
C -0.8066 0.8538 -4.2327
C 2.1460 -4.0955 1.6446
C 0.3087 1.5319 -0.1867
N -2.6893 1.5023 2.1293
H -1.0470 -0.1415 -4.5960
S -0.7673 3.6780 0.9947
H -1.7941 2.0923 -0.3760
C 3.2553 -3.5968 -0.8632
C -0.6859 0.1452 -2.0128
O -0.2506 4.4773 -0.0735
C 0.1591 0.1166 -0.7568
H -0.6773 1.0547 2.2633
H 4.0734 -3.1464 -0.2973
P 1.6474 -3.4213 0.0049
C 1.7706 -1.6111 0.4318
H 1.0517 1.4985 0.6096
H -3.4437 1.5000 1.4512
H -2.3973 -0.3620 0.3791
H -2.3282 5.2133 1.1351
H -0.7970 -1.7347 -0.2453
H 3.1968 -3.1311 -1.8454
C -1.0226 2.0153 0.3952
H 2.2932 -5.1717 1.5576
H 3.4677 -4.6561 -1.0020
C -0.4579 -0.8362 0.2804
H 2.7029 -1.4158 0.9680
S 1.7870 -0.6211 -1.1147
H 1.3545 -3.9342 2.3768
N -1.5965 -0.3124 0.9997
O -0.0577 0.7644 -3.0128
H -2.6693 3.8662 2.1123
H -1.7254 1.4099 -4.0680
H -2.9446 0.8456 2.8560
H 0.3429 -1.7602 1.9057
O -1.8079 -0.2950 -2.0911

Structure: COC(=O)[C@@]12C[C@H](S(N)(=O)=O)[C@@H](N)N[C@@H]1N[C@@H](P(C)C)S2

26
C8H13NO3S
H -2.6479 -0.1948 -0.6436
O 0.2767 -2.3816 0.7554
H -3.2252 -3.1052 1.5998
H -1.5792 -3.5717 2.1134
C 3.0539 1.1568 -1.6792
H -2.0074 -3.6171 0.3958
N 0.1437 1.7384 -0.6825
H 1.8558 -0.3110 0.3180
C -2.1744 -3.0997 1.3369
O -1.1471 0.9240 1.2055
H 3.3461 0.1915 -1.2732
C -0.8403 0.8335 -0.2076
S 2.7803 2.3740 -0.3816
C 1.2364 0.3692 0.8998
H 2.1561 1.0565 -2.2837
H -1.6092 0.1193 -2.0564
H 3.8641 1.5403 -2.2943
C -0.5381 -1.5063 0.9131
O -1.8205 -1.7159 1.2136
H 1.5909 0.3705 1.9281
C 1.2232 1.7847 0.3068
H -0.2196 2.6546 -0.9089
C -1.9815 0.5204 -1.1159
C -0.2012 -0.0598 0.7652
H 1.0070 2.4986 1.1031
H -2.5426 1.4308 -1.3275

Structure: COC(=O)[C@@]12C[C@@H](SC)N[C@]1(C)O2